Calculated geometry (gas phase, Å, at the energy minimum)

34
C13H16ClN3S
H -0.502 -2.896 -4.373
H 0.980 -1.900 2.953
C 2.083 1.122 1.923
H -1.461 -2.401 -2.231
H 2.729 1.936 2.214
H -1.219 2.234 -3.465
H -1.952 -2.352 -5.240
H -3.241 -0.748 -1.931
H -2.871 -3.025 -3.105
C 2.115 1.564 5.477
C -0.844 0.135 -1.844
S -0.637 -0.490 -4.483
C -2.765 -0.871 -2.901
H -2.703 1.956 -2.548
C 0.535 0.078 0.409
C 1.359 1.153 0.743
N 3.105 1.057 4.536
Cl -4.062 -0.655 -4.119
C -1.317 -2.178 -4.374
C -0.224 0.096 -0.806
C -2.124 -2.234 -3.080
H 2.251 -0.789 4.569
C -1.634 0.162 -3.075
H 1.225 1.864 4.926
H 1.825 0.825 6.233
C 1.961 0.007 2.746
H 2.522 2.439 5.978
H 3.981 0.870 5.001
N 0.409 -1.000 1.201
C 1.103 -1.019 2.331
C -2.089 1.587 -3.370
N 2.697 -0.145 3.924
H -2.659 1.618 -4.294
H 1.423 2.001 0.076

Structure: CNNc1ccc(C#C[C@@]2(C)SCC[C@@H]2Cl)nc1